Computed electron affinities of radicals (isolated molecules, 298.15 K, ±2 kJ/mol)

| radical | anion | electron affinity (kJ/mol) |
| --- | --- | --- |
| CCc1cccc([S])n1 | CCc1cccc([S-])n1 | 249.2 |